Conformers, computed (gas phase, atoms numbered as in the SMILES, hydrogens last, machine-learned potential, ±0.004 eV)

CC(C)CNCCN

| conformer | shape | ΔE (eV) |
| --- | --- | --- |
| 1 | C1-C2-C4-N5 -60°; C2-C4-N5-C6 -179°; C4-N5-C6-C7 -169°; N5-C6-C7-N8 62°; C6-C7-N8-H23 -168° | 0.000 |
| 2 | C1-C2-C4-N5 -60°; C2-C4-N5-C6 -178°; C4-N5-C6-C7 -170°; N5-C6-C7-N8 62°; C6-C7-N8-H23 -167° | 0.020 |
| 3 | C1-C2-C4-N5 61°; C2-C4-N5-C6 176°; C4-N5-C6-C7 81°; N5-C6-C7-N8 61°; C6-C7-N8-H23 -53° | 0.022 |
| 4 | C1-C2-C4-N5 57°; C2-C4-N5-C6 58°; C4-N5-C6-C7 168°; N5-C6-C7-N8 -64°; C6-C7-N8-H23 171° | 0.032 |
| 5 | C1-C2-C4-N5 -178°; C2-C4-N5-C6 -73°; C4-N5-C6-C7 178°; N5-C6-C7-N8 -64°; C6-C7-N8-H23 174° | 0.033 |

Cc1ccc(COCOC[N+](=O)[O-])cc1

| conformer | shape | ΔE (eV) |
| --- | --- | --- |
| 1 | C4-C5-C6-O7 65°; C5-C6-O7-C8 94°; C6-O7-C8-O9 -62°; O7-C8-O9-C10 -62°; C8-O9-C10-N11 -85° | 0.000 |
| 2 | C4-C5-C6-O7 115°; C5-C6-O7-C8 -65°; C6-O7-C8-O9 -69°; O7-C8-O9-C10 -66°; C8-O9-C10-N11 -83° | 0.000 |
| 3 | C4-C5-C6-O7 116°; C5-C6-O7-C8 -64°; C6-O7-C8-O9 -68°; O7-C8-O9-C10 -64°; C8-O9-C10-N11 -83° | 0.001 |
| 4 | C4-C5-C6-O7 123°; C5-C6-O7-C8 -69°; C6-O7-C8-O9 -78°; O7-C8-O9-C10 -61°; C8-O9-C10-N11 90° | 0.013 |

C[S@](=O)CCC[S@@](C)=O

| conformer | shape | ΔE (eV) |
| --- | --- | --- |
| 1 | C1-S2-C4-C5 174°; S2-C4-C5-C6 68°; C4-C5-C6-S7 74°; C5-C6-S7-C8 -176° | 0.000 |
| 2 | C1-S2-C4-C5 176°; S2-C4-C5-C6 -170°; C4-C5-C6-S7 -60°; C5-C6-S7-C8 -168° | 0.041 |
| 3 | C1-S2-C4-C5 71°; S2-C4-C5-C6 173°; C4-C5-C6-S7 79°; C5-C6-S7-C8 -174° | 0.049 |
| 4 | C1-S2-C4-C5 73°; S2-C4-C5-C6 177°; C4-C5-C6-S7 80°; C5-C6-S7-C8 -173° | 0.050 |

COCNC(=O)OC[N+](=O)[O-]

| conformer | shape | ΔE (eV) |
| --- | --- | --- |
| 1 | C1-O2-C3-N4 -70°; O2-C3-N4-C5 97°; C3-N4-C5-O6 10°; N4-C5-O7-C8 171°; C5-O7-C8-N9 -80° | 0.000 |
| 2 | C1-O2-C3-N4 71°; O2-C3-N4-C5 -102°; C3-N4-C5-O6 -3°; N4-C5-O7-C8 172°; C5-O7-C8-N9 -81° | 0.034 |
| 3 | C1-O2-C3-N4 -179°; O2-C3-N4-C5 88°; C3-N4-C5-O6 13°; N4-C5-O7-C8 -172°; C5-O7-C8-N9 82° | 0.100 |
| 4 | C1-O2-C3-N4 71°; O2-C3-N4-C5 -103°; C3-N4-C5-O6 180°; N4-C5-O7-C8 -171°; C5-O7-C8-N9 81° | 0.117 |
| 5 | C1-O2-C3-N4 -178°; O2-C3-N4-C5 79°; C3-N4-C5-O6 -169°; N4-C5-O7-C8 173°; C5-O7-C8-N9 -81° | 0.157 |

CP(C)[C@@H]1CC[C@@H](c2ccc(Cl)cc2)C1

| conformer | shape | ΔE (eV) |
| --- | --- | --- |
| 1 | C1-P2-C4-C5 -71°; C6-C7-C8-C9 -119° | 0.000 |
| 2 | C1-P2-C4-C5 -71°; C6-C7-C8-C9 66° | 0.003 |
| 3 | C1-P2-C4-C5 -167°; C6-C7-C8-C9 141° | 0.034 |
| 4 | C1-P2-C4-C5 179°; C6-C7-C8-C9 60° | 0.037 |
| 5 | C1-P2-C4-C5 -174°; C6-C7-C8-C9 52° | 0.042 |

CCO[C@@H]1CC[C@@](C#C[C@@]2(Cl)C[C@H]2SC)([N+](=O)[O-])N1

| conformer | shape | ΔE (eV) |
| --- | --- | --- |
| 1 | C1-C2-O3-C4 173°; C2-O3-C4-C5 180°; C12-C13-S14-C15 146°; C6-C7-N16-O17 41° | 0.000 |
| 2 | C1-C2-O3-C4 175°; C2-O3-C4-C5 58°; C12-C13-S14-C15 148°; C6-C7-N16-O17 -61° | 0.006 |
| 3 | C1-C2-O3-C4 -177°; C2-O3-C4-C5 -85°; C12-C13-S14-C15 146°; C6-C7-N16-O17 87° | 0.010 |
| 4 | C1-C2-O3-C4 -104°; C2-O3-C4-C5 178°; C12-C13-S14-C15 147°; C6-C7-N16-O17 -59° | 0.022 |
| 5 | C1-C2-O3-C4 179°; C2-O3-C4-C5 179°; C12-C13-S14-C15 -75°; C6-C7-N16-O17 120° | 0.032 |